# Bond lengths and angles of CC[C@@H](Oc1ccccc1)c1ccccc1, computed (isolated molecules, atoms numbered as in the SMILES, hydrogens last)

bond: length (Å)
- C1-C2: 1.521
- C2-C3: 1.522
- C3-O4: 1.422
- O4-C5: 1.364
- C5:C6: 1.396
- C6:C7: 1.385
- C7:C8: 1.394
- C8:C9: 1.386
- C9:C10: 1.395
- C3-C11: 1.510
- C11:C12: 1.393
- C12:C13: 1.390
- C13:C14: 1.391
- C14:C15: 1.391
- C15:C16: 1.391
- C10:C5: 1.392
- C16:C11: 1.392

angle: value (degrees)
- C1-C2-C3: 112.8
- C2-C3-O4: 106.0
- C2-C3-C11: 111.3
- O4-C3-C11: 112.1
- C3-O4-C5: 118.4
- O4-C5-C6: 115.2
- O4-C5-C10: 124.7
- C6-C5-C10: 120.0
- C5-C6-C7: 120.0
- C6-C7-C8: 120.4
- C7-C8-C9: 119.2
- C8-C9-C10: 121.1
- C9-C10-C5: 119.2
- C3-C11-C12: 119.7